**Reaction enthalpies from bond strengths, computed (isolated molecules, 298.15 K, bond dissociation enthalpies in kcal/mol, ±0.5 kcal/mol)**

COCC(CC(N)=O)(OC)OC + hydrogen, [H][H] -> COCC(OC)OC + acetamide, CC(N)=O
Broken: C-C in COCC(CC(N)=O)(OC)OC 84.6, H-H in hydrogen, [H][H] 104.1
Formed: C-H in COCC(OC)OC 95.1, C-H in acetamide, CC(N)=O 98.5
ΔH = 188.7 - 193.6 = -4.9 kcal/mol